Reaction thermochemistry (computed, gas phase, 298.15 K, ±0.5 kcal/mol)

| reaction | ΔH (kcal/mol) |
| --- | --- |
| C#CCCC(=O)Br + hydrogen, [H][H] -> C=CCCC(=O)Br | -40.5 |
| C#CCCC(=O)Br + chlorine, ClCl -> C#CC(Cl)CC(=O)Br + hydrogen chloride, Cl | -24.5 |